Tautomers (computed, isolated molecules, 298.15 K, ±0.4 kcal/mol)

| tautomer A | tautomer B | ΔH (A to B) (kcal/mol) | ΔG (A to B) (kcal/mol) |
| --- | --- | --- | --- |
| O=Cc1cnccc1O | O=Cc1c[nH]ccc1=O | 8.1 | 7.2 |
| O=Cc1cnccc1O | O=CC1C=NC=CC1=O | 30.8 | 29.3 |